Geometry, calculated (gas phase, Å, at the energy minimum)

28
C8H14N2O4
H -1.2867 -1.0065 1.9796
O -3.7610 -1.3074 0.8215
H 3.4449 3.0371 -2.5769
O 2.4252 0.9663 -1.3991
C 0.4104 -1.0064 0.6796
H -3.2574 0.9332 -1.5336
C -3.1832 -0.5517 0.0556
O 2.0382 2.5480 0.1564
H 2.6658 -0.9262 -0.7859
H -4.6064 0.9572 -0.3794
C -1.0487 -1.2474 0.9406
H 1.7684 -2.9460 2.9150
O 1.3177 -1.6725 1.4297
C 2.2810 2.2425 -0.9809
H 0.3072 -1.9918 3.2248
C -3.9203 0.3180 -0.9299
H -1.3295 0.1534 -0.5835
H -4.5117 -0.3230 -1.5796
H 0.2620 -3.3521 2.0730
N -1.8342 -0.4499 0.0446
H -1.2849 -2.3064 0.8123
C 0.8675 -2.5396 2.4699
H 2.3860 4.2147 -1.7579
C 2.4706 3.1969 -2.1207
C 2.1992 -0.0226 -0.3997
N 0.7838 -0.2037 -0.2238
H 2.6807 0.2799 0.5284
H 1.7155 3.0057 -2.8804

Structure: CO/C(CNC(C)=O)=N\COC(C)=O